Computed bond strengths (gas phase, 298.15 K, some bonds left out, ±2 kJ/mol)

Clc1c[nH]c2cc(Br)ccc12

bond	radicals formed	bond dissociation enthalpy (kJ/mol)
C-Cl	chlorine atom, [Cl] + Brc1ccc2[c]c[nH]c2c1	426.4
C-Br	Clc1c[nH]c2c[c]ccc12 + bromine atom, [Br]	344.4
N-H	ClC1=C[N]c2cc(Br)ccc21 + hydrogen atom, [H]	371.8
C-H	Clc1c[nH]c2[c]c(Br)ccc12 + hydrogen atom, [H]	481.0
C-H	Clc1c[nH]c2cc(Br)[c]cc12 + hydrogen atom, [H]	479.2
C-H	Clc1c[nH]c2cc(Br)c[c]c12 + hydrogen atom, [H]	478.3

Clc1c[nH]c2cc(Cc3ccccc3)ccc12

bond	radicals formed	bond dissociation enthalpy (kJ/mol)
C-Cl	chlorine atom, [Cl] + [c]1c[nH]c2cc(Cc3ccccc3)ccc12	427.8
C-C	Clc1c[nH]c2c[c]ccc12 + benzyl radical, [CH2]c1ccccc1	381.6
C-C	[CH2]c1ccc2c(Cl)c[nH]c2c1 + phenyl radical, [c]1ccccc1	376.7
N-H	ClC1=C[N]c2cc(Cc3ccccc3)ccc21 + hydrogen atom, [H]	369.8
C-H	Clc1c[nH]c2[c]c(Cc3ccccc3)ccc12 + hydrogen atom, [H]	476.5
C-H	Clc1c[nH]c2cc([CH]c3ccccc3)ccc12 + hydrogen atom, [H]	345.2
C-H	Clc1c[nH]c2cc(Cc3[c]cccc3)ccc12 + hydrogen atom, [H]	472.1
C-H	Clc1c[nH]c2cc(Cc3c[c]ccc3)ccc12 + hydrogen atom, [H]	470.7
C-H	Clc1c[nH]c2cc(Cc3cc[c]cc3)ccc12 + hydrogen atom, [H]	472.1
C-H	Clc1c[nH]c2cc(Cc3ccccc3)[c]cc12 + hydrogen atom, [H]	473.1
C-H	Clc1c[nH]c2cc(Cc3ccccc3)c[c]c12 + hydrogen atom, [H]	476.7

Clc1ccc2c(C3CC3)c[nH]c2c1

bond	radicals formed	bond dissociation enthalpy (kJ/mol)
C-Cl	chlorine atom, [Cl] + [c]1ccc2c(C3CC3)c[nH]c2c1	407.0
C-C	Clc1ccc2[c]c[nH]c2c1 + [CH]1CC1	500.7
C-H	Clc1[c]cc2c(C3CC3)c[nH]c2c1 + hydrogen atom, [H]	479.8
C-H	Clc1c[c]c2c(C3CC3)c[nH]c2c1 + hydrogen atom, [H]	472.1
C-H	Clc1ccc2c([C]3CC3)c[nH]c2c1 + hydrogen atom, [H]	407.4
C-H	Clc1ccc2c(C3[CH]C3)c[nH]c2c1 + hydrogen atom, [H]	455.1
C-H	Clc1ccc2c(C3CC3)[c][nH]c2c1 + hydrogen atom, [H]	499.6
N-H	Clc1ccc2c(c1)[N]C=C2C1CC1 + hydrogen atom, [H]	368.5
C-H	Clc1[c]c2[nH]cc(C3CC3)c2cc1 + hydrogen atom, [H]	481.7

Clc1ccc2c(Cc3ccccc3)c[nH]c2c1

bond	radicals formed	bond dissociation enthalpy (kJ/mol)
C-Cl	chlorine atom, [Cl] + [c]1ccc2c(Cc3ccccc3)c[nH]c2c1	407.0
C-C	Clc1ccc2[c]c[nH]c2c1 + benzyl radical, [CH2]c1ccccc1	413.2
C-C	[CH2]c1c[nH]c2cc(Cl)ccc12 + phenyl radical, [c]1ccccc1	379.6
C-H	Clc1[c]cc2c(Cc3ccccc3)c[nH]c2c1 + hydrogen atom, [H]	480.0
C-H	Clc1c[c]c2c(Cc3ccccc3)c[nH]c2c1 + hydrogen atom, [H]	473.5
C-H	Clc1ccc2c([CH]c3ccccc3)c[nH]c2c1 + hydrogen atom, [H]	341.5
C-H	Clc1ccc2c(Cc3[c]cccc3)c[nH]c2c1 + hydrogen atom, [H]	471.8
C-H	Clc1ccc2c(Cc3c[c]ccc3)c[nH]c2c1 + hydrogen atom, [H]	470.4
C-H	Clc1ccc2c(Cc3cc[c]cc3)c[nH]c2c1 + hydrogen atom, [H]	472.2
C-H	Clc1ccc2c(Cc3ccccc3)[c][nH]c2c1 + hydrogen atom, [H]	499.4
N-H	Clc1ccc2c(c1)[N]C=C2Cc1ccccc1 + hydrogen atom, [H]	377.9
C-H	Clc1[c]c2[nH]cc(Cc3ccccc3)c2cc1 + hydrogen atom, [H]	481.8

Clc1ccc2c(Cl)c[nH]c2c1

bond	radicals formed	bond dissociation enthalpy (kJ/mol)
C-Cl	chlorine atom, [Cl] + Clc1c[nH]c2c[c]ccc12	406.0
C-Cl	Clc1ccc2[c]c[nH]c2c1 + chlorine atom, [Cl]	426.3
C-H	Clc1[c]cc2c(Cl)c[nH]c2c1 + hydrogen atom, [H]	481.0
C-H	Clc1c[c]c2c(Cl)c[nH]c2c1 + hydrogen atom, [H]	478.7
C-H	Clc1ccc2c(Cl)[c][nH]c2c1 + hydrogen atom, [H]	506.6
N-H	ClC1=C[N]c2cc(Cl)ccc21 + hydrogen atom, [H]	371.3
C-H	Clc1[c]c2[nH]cc(Cl)c2cc1 + hydrogen atom, [H]	483.3

Clc1ccc2cc[nH]c2c1

bond	radicals formed	bond dissociation enthalpy (kJ/mol)
C-Cl	chlorine atom, [Cl] + [c]1ccc2cc[nH]c2c1	406.9
C-H	Clc1[c]cc2cc[nH]c2c1 + hydrogen atom, [H]	480.0
C-H	Clc1c[c]c2cc[nH]c2c1 + hydrogen atom, [H]	473.9
C-H	Clc1ccc2[c]c[nH]c2c1 + hydrogen atom, [H]	502.3
C-H	Clc1ccc2c[c][nH]c2c1 + hydrogen atom, [H]	499.3
N-H	Clc1ccc2c(c1)[N]C=C2 + hydrogen atom, [H]	386.3
C-H	Clc1[c]c2[nH]ccc2cc1 + hydrogen atom, [H]	482.3